Electron affinities of radicals (computed, gas phase, 298.15 K, machine-learned potential, ±0.5 kcal/mol)

radical	anion	electron affinity (kcal/mol)
[NH]c1ccc(O)nc1	[NH-]c1ccc(O)nc1	37.5
Nc1ccc([O])nc1	Nc1ccc([O-])nc1	50.1
c1nncc2c1CC[N]2	c1nncc2c1CC[N-]2	51.4
CSC(=O)[CH]Cl	CSC(=O)[CH-]Cl	52.4
N=CB([O])O	N=CB([O-])O	76.7